# Calculated bonds broken and formed (isolated molecules, 298.15 K, bond dissociation enthalpies in kcal/mol, ±0.5 kcal/mol)

CC(=O)Oc1coc(CN)n1 + hydrogen chloride, Cl → NCCl + CC(=O)Oc1cocn1; broken C-C in CC(=O)Oc1coc(CN)n1 105.8, Cl-H in hydrogen chloride, Cl 103.0; formed C-Cl in NCCl 81.9, C-H in CC(=O)Oc1cocn1 119.4; ΔH 208.8 - 201.3 = 7.5 kcal/mol